Electron affinities of radicals, computed (isolated molecules, 298.15 K, ±1.9 kJ/mol)

radical: anion | electron affinity (kJ/mol)
COC=C(C)B([O])O: COC=C(C)B([O-])O | 298